**Reaction thermochemistry (calculated, isolated molecules, 298.15 K, machine-learned potential, ±3 kJ/mol)**

reaction,type,reaction enthalpy (kJ/mol),ΔG (kJ/mol)
NC(=O)C1C=CNC(Br)C1 -> NC(=O)C1C=CNC=C1 + Br (hydrogen bromide),reverse of the addition of hydrogen bromide to the C=C bond,62.8,16.6
NC(=O)C1C=CNC(O)C1 -> NC(=O)C1C=CNC=C1 + O (water),reverse of the addition of water to the C=C bond,38.0,-10.6